Computed geometry (isolated molecules, Å, at the energy minimum):

O=S(=O)(CCl)NCS, C2H6ClNO2S2:

Rotational constants (GHz): 1.669, 0.763, 0.604

14
O=S(=O)(CCl)NCS C2H6ClNO2S2
H 1.657 0.467 -2.371
C 1.036 -0.084 -1.671
Cl -0.149 -1.046 -2.553
H -1.583 0.052 3.063
H -1.641 0.069 -0.148
S -1.527 -1.147 2.473
S 0.253 1.129 -0.613
N -0.784 0.310 0.331
H -0.017 -1.629 0.759
O -0.528 1.991 -1.429
H 1.643 -0.737 -1.051
C -0.278 -0.692 1.257
O 1.313 1.605 0.213
H 0.605 -0.287 1.741

O=S(=O)(CCl)NCc1ccccc1, C8H10ClNO2S:

Rotational constants (GHz): 1.008, 0.495, 0.413

23
O=S(=O)(CCl)NCc1ccccc1 C8H10ClNO2S
H -2.172 -0.290 0.926
N 0.993 -1.985 0.191
H -0.389 -0.004 -1.555
H -0.277 -0.952 -3.076
H 1.956 0.825 1.102
O -1.126 -2.551 -0.906
S 0.239 -2.268 -1.214
H -1.020 3.785 0.268
H 1.351 3.161 0.604
C 0.191 -0.726 -2.121
C -0.756 2.760 0.489
C 0.578 2.410 0.679
H -0.591 -1.912 1.517
H 0.968 -1.410 2.160
H -2.784 2.059 0.441
Cl 1.811 -0.086 -2.401
C 0.300 -1.327 1.304
H 1.978 -1.796 0.076
C -1.747 1.790 0.588
C -0.071 0.113 1.056
C 0.916 1.094 0.962
O 1.056 -3.162 -1.958
C -1.405 0.471 0.869

O=S(=O)(CO)NCF, C2H6FNO3S:

Rotational constants (GHz): 2.337, 1.544, 1.200

14
O=S(=O)(CO)NCF C2H6FNO3S
O -1.815 0.121 1.320
H 0.796 1.453 -0.535
S -0.430 0.111 0.976
O 0.606 0.076 1.954
C -0.174 1.551 -0.055
F 1.647 -0.762 -1.329
H 1.737 -1.567 0.508
H -2.011 1.691 -0.597
H -0.945 -1.300 -0.683
H -0.176 2.398 0.634
O -1.160 1.620 -1.040
N -0.215 -1.194 0.006
C 1.093 -1.601 -0.364
H 1.048 -2.596 -0.795

O=S(=O)(CS)NCBr, C2H6BrNO2S2:

Rotational constants (GHz): 1.439, 0.675, 0.523

14
O=S(=O)(CS)NCBr C2H6BrNO2S2
H 1.184 0.313 -1.294
H 2.419 -1.334 1.247
S 1.966 -1.512 0.001
H -0.924 -1.186 0.823
H -2.032 1.003 -0.823
O 0.598 0.496 2.137
O -0.192 2.052 0.352
S 0.197 0.754 0.795
N -1.075 -0.240 0.503
H -2.864 -0.546 -0.468
H 2.348 0.887 -0.075
C 1.520 0.208 -0.266
Br -1.231 -0.842 -2.311
C -1.913 -0.053 -0.621